Computed conformers (gas phase, atoms numbered as in the SMILES, hydrogens last, from a machine-learned potential, ±0.1 kcal/mol):

C[Si](C)(C)COC(=O)OCC1CCC1

conformer	shape	energy above the lowest (kcal/mol)
1	C1-Si2-C5-O6 179°; Si2-C5-O6-C7 178°; C5-O6-C7-O8 0°; O6-C7-O9-C10 178°; C7-O9-C10-C11 -82°	0.00
2	C1-Si2-C5-O6 61°; Si2-C5-O6-C7 -179°; C5-O6-C7-O8 0°; O6-C7-O9-C10 180°; C7-O9-C10-C11 179°	0.05
3	C1-Si2-C5-O6 -59°; Si2-C5-O6-C7 178°; C5-O6-C7-O8 0°; O6-C7-O9-C10 -178°; C7-O9-C10-C11 100°	0.16
4	C1-Si2-C5-O6 179°; Si2-C5-O6-C7 177°; C5-O6-C7-O8 0°; O6-C7-O9-C10 -178°; C7-O9-C10-C11 93°	0.19
5	C1-Si2-C5-O6 -176°; Si2-C5-O6-C7 94°; C5-O6-C7-O8 3°; O6-C7-O9-C10 179°; C7-O9-C10-C11 180°	0.28

C=C(S)CO/C=C\SC

conformer	shape	energy above the lowest (kcal/mol)
1	C1-C2-S3-H12 -144°; C1-C2-C4-O5 8°; C2-C4-O5-C6 78°; C4-O5-C6-C7 -153°; C6-C7-S8-C9 163°	0.00
2	C1-C2-S3-H12 -152°; C1-C2-C4-O5 130°; C2-C4-O5-C6 171°; C4-O5-C6-C7 -156°; C6-C7-S8-C9 160°	0.18
3	C1-C2-S3-H12 -144°; C1-C2-C4-O5 8°; C2-C4-O5-C6 78°; C4-O5-C6-C7 -157°; C6-C7-S8-C9 -52°	0.47
4	C1-C2-S3-H12 -150°; C1-C2-C4-O5 130°; C2-C4-O5-C6 169°; C4-O5-C6-C7 164°; C6-C7-S8-C9 -170°	0.51
5	C1-C2-S3-H12 8°; C1-C2-C4-O5 7°; C2-C4-O5-C6 79°; C4-O5-C6-C7 -162°; C6-C7-S8-C9 -51°	1.16

N[C@@H]1C[C@H](C(=O)O)OC1=O

conformer	shape	energy above the lowest (kcal/mol)
1	H11-N1-C2-C3 -72°; C3-C4-C5-O6 122°; C4-C5-O7-H17 9°; hydrogen bond O7-H···N1 1.81 Å	0.00
2	H11-N1-C2-C3 177°; C3-C4-C5-O6 64°; C4-C5-O7-H17 -3°	0.32
3	H11-N1-C2-C3 -64°; C3-C4-C5-O6 52°; C4-C5-O7-H17 7°	0.50
4	H11-N1-C2-C3 177°; C3-C4-C5-O6 94°; C4-C5-O7-H17 178°	0.59
5	H11-N1-C2-C3 178°; C3-C4-C5-O6 -93°; C4-C5-O7-H17 -176°	0.63

CCC(=O)c1c(NC(C)(C)C)cccc1C(=O)NC(N)=O

conformer	shape	energy above the lowest (kcal/mol)
1	C1-C2-C3-O4 -37°; C2-C3-C5-C6 134°; C5-C6-N7-C8 -175°; C6-N7-C8-C9 178°; C14-C15-C16-O17 -46°; hydrogen bond N7-H···O4 1.88 Å; hydrogen bond N20-H···O17 1.91 Å	0.00
2	C1-C2-C3-O4 -47°; C2-C3-C5-C6 -142°; C5-C6-N7-C8 171°; C6-N7-C8-C9 -175°; C14-C15-C16-O17 -131°; hydrogen bond N7-H···O4 1.82 Å; hydrogen bond N20-H···O17 1.92 Å	0.34
3	C1-C2-C3-O4 29°; C2-C3-C5-C6 -126°; C5-C6-N7-C8 110°; C6-N7-C8-C9 66°; C14-C15-C16-O17 43°; hydrogen bond N7-H···O4 2.01 Å; hydrogen bond N20-H···O17 1.92 Å	0.53
4	C1-C2-C3-O4 12°; C2-C3-C5-C6 74°; C5-C6-N7-C8 101°; C6-N7-C8-C9 -61°; C14-C15-C16-O17 -32°; hydrogen bond N18-H···O4 2.00 Å; hydrogen bond N20-H···O17 1.90 Å	3.22

CO[C@@H]1CN[C@@H](C(F)F)[C@@H]([N+](=O)[O-])C1

conformer	shape	energy above the lowest (kcal/mol)
1	C1-O2-C3-C4 -78°; N5-C6-C7-F8 66°; C6-C10-N11-O12 57°; O2 on C3 equatorial; C7 on C6 equatorial; N11 on C10 axial	0.00
2	C1-O2-C3-C4 -77°; N5-C6-C7-F8 -69°; C6-C10-N11-O12 76°; O2 on C3 equatorial; C7 on C6 equatorial; N11 on C10 axial	1.55
3	C1-O2-C3-C4 58°; N5-C6-C7-F8 165°; C6-C10-N11-O12 8°; O2 on C3 equatorial; C7 on C6 equatorial; N11 on C10 axial	2.59
4	C1-O2-C3-C4 -80°; N5-C6-C7-F8 168°; C6-C10-N11-O12 -140°	2.89
5	C1-O2-C3-C4 -66°; N5-C6-C7-F8 61°; C6-C10-N11-O12 68°	4.49

CO[C@@H]1CN[C@H](C(F)F)[C@@H]([N+](=O)[O-])C1

conformer	shape	energy above the lowest (kcal/mol)
1	C1-O2-C3-C4 -78°; N5-C6-C7-F8 -55°; C6-C10-N11-O12 54°; O2 on C3 axial; C7 on C6 equatorial; N11 on C10 equatorial	0.00
2	C1-O2-C3-C4 -58°; N5-C6-C7-F8 54°; C6-C10-N11-O12 25°; O2 on C3 axial; C7 on C6 equatorial; N11 on C10 equatorial	1.14
3	C1-O2-C3-C4 -61°; N5-C6-C7-F8 -69°; C6-C10-N11-O12 57°; O2 on C3 axial; C7 on C6 equatorial; N11 on C10 equatorial	3.47
4	C1-O2-C3-C4 -80°; N5-C6-C7-F8 177°; C6-C10-N11-O12 39°	3.61
5	C1-O2-C3-C4 -160°; N5-C6-C7-F8 178°; C6-C10-N11-O12 44°	4.05